Bonds broken and formed (computed, isolated molecules, 298.15 K, bond dissociation enthalpies in kcal/mol, machine-learned potential, ±0.6 kcal/mol)

C=C(C)CC(=O)C(O)c1ccncc1 + C → C=C(C)CC(=O)C(C)O + c1ccncc1
Broken: C-C in C=C(C)CC(=O)C(O)c1ccncc1 84.0, C-H in C 104.7
Formed: C-C in C=C(C)CC(=O)C(C)O 72.2, C-H in c1ccncc1 111.9
ΔH = 188.7 - 184.1 = 4.6 kcal/mol